Computed vibrations (isolated molecules, harmonic):

**NC[C@@H](C[SiH3])c1ccco1, C7H13NOSi**

Frequencies (harmonic, cm-1): 47, 63, 87, 127, 138, 171, 206, 246, 268, 344, 451, 461, 516, 610, 634, 646, 712, 748, 762, 818, 853, 864, 878, 898, 923, 947, 964, 968, 970, 1027, 1036, 1049, 1098, 1119, 1147, 1179, 1186, 1216, 1238, 1284, 1306, 1336, 1374, 1418, 1426, 1452, 1516, 1551, 1640, 1655, 2240, 2246, 2253, 2987, 3031, 3057, 3074, 3084, 3258, 3269, 3292, 3498, 3586
Zero-point energy: 493.2 kJ/mol
Entropy at 298.15 K (vibrations below 60 cm^-1 counted as 60): 439.8 J/(mol K)
Rotational constants (GHz): 1.223, 1.034, 0.665

**CN(C)[C@H]1CC[C@@H](C(F)(F)F)CC1, C9H16F3N**

Frequencies (harmonic, cm-1): 51, 56, 66, 175, 178, 217, 254, 256, 266, 277, 288, 353, 386, 391, 441, 470, 482, 524, 544, 570, 589, 727, 792, 796, 841, 880, 918, 934, 948, 1004, 1057, 1070, 1086, 1087, 1106, 1123, 1123, 1158, 1168, 1187, 1208, 1216, 1229, 1268, 1295, 1316, 1328, 1338, 1346, 1367, 1380, 1391, 1395, 1421, 1441, 1446, 1473, 1490, 1491, 1498, 1501, 1504, 1511, 1517, 1526, 2948, 2958, 2997, 3035, 3037, 3052, 3060, 3062, 3069, 3079, 3092, 3095, 3105, 3110, 3116, 3134
Zero-point energy: 656.0 kJ/mol
Entropy at 298.15 K (vibrations below 60 cm^-1 counted as 60): 465.0 J/(mol K)
Rotational constants (GHz): 1.618, 0.442, 0.441

**CN(C)[C@H]1CC[C@H](C(F)(F)F)CC1, C9H16F3N**

Frequencies (harmonic, cm-1): 43, 55, 74, 136, 173, 209, 217, 218, 266, 291, 301, 354, 400, 433, 451, 462, 470, 482, 544, 567, 578, 704, 799, 805, 866, 898, 919, 932, 1003, 1005, 1054, 1064, 1082, 1093, 1111, 1118, 1134, 1158, 1167, 1198, 1206, 1247, 1270, 1274, 1289, 1300, 1310, 1333, 1344, 1354, 1373, 1390, 1393, 1414, 1435, 1442, 1474, 1488, 1496, 1500, 1502, 1510, 1512, 1516, 1528, 2871, 2932, 2938, 3030, 3033, 3038, 3040, 3051, 3093, 3096, 3099, 3102, 3107, 3110, 3144, 3147
Zero-point energy: 655.3 kJ/mol
Entropy at 298.15 K (vibrations below 60 cm^-1 counted as 60): 469.0 J/(mol K)
Rotational constants (GHz): 1.983, 0.364, 0.333

**CCO/C(=N/OC(F)(F)F)[C@@]1(NNC=O)CCN1C(F)F, C9H13F5N4O3**

Frequencies (harmonic, cm-1): 14, 21, 44, 45, 66, 71, 78, 94, 99, 106, 138, 155, 167, 193, 216, 232, 257, 273, 302, 309, 317, 348, 388, 405, 450, 456, 514, 527, 549, 564, 573, 602, 628, 631, 711, 720, 749, 799, 817, 825, 836, 855, 903, 933, 957, 985, 1008, 1021, 1026, 1034, 1062, 1067, 1116, 1140, 1150, 1157, 1186, 1193, 1221, 1242, 1258, 1274, 1277, 1283, 1294, 1304, 1307, 1329, 1368, 1377, 1407, 1411, 1434, 1440, 1470, 1494, 1496, 1506, 1524, 1531, 1542, 1678, 1760, 3017, 3053, 3065, 3073, 3111, 3116, 3134, 3136, 3139, 3142, 3195, 3496, 3607
Zero-point energy: 655.5 kJ/mol
Entropy at 298.15 K (vibrations below 60 cm^-1 counted as 60): 634.0 J/(mol K)
Rotational constants (GHz): 0.310, 0.257, 0.220

**CC(=O)[C@@H](O)[C@H](O)CC(N)=O, C6H11NO4**

Frequencies (harmonic, cm-1): 54, 72, 85, 113, 162, 192, 206, 282, 299, 342, 400, 426, 488, 502, 508, 537, 558, 566, 595, 642, 655, 787, 822, 852, 916, 960, 1003, 1028, 1066, 1117, 1148, 1149, 1223, 1238, 1262, 1274, 1325, 1341, 1397, 1400, 1426, 1430, 1463, 1471, 1474, 1492, 1641, 1737, 1756, 3009, 3053, 3057, 3085, 3125, 3148, 3173, 3563, 3637, 3698, 3763
Zero-point energy: 473.7 kJ/mol
Entropy at 298.15 K (vibrations below 60 cm^-1 counted as 60): 443.9 J/(mol K)
Rotational constants (GHz): 1.603, 0.879, 0.657